Heats of reaction, calculated (isolated molecules, 298.15 K, machine-learned potential, ±3 kJ/mol)

reaction: heat of reaction (kJ/mol)
FC(F)(F)C1(F)CCC1 + hydrogen ([H][H]) → CCCC(F)C(F)(F)F: -128.0
FC(F)(F)C1(F)CCC1 + hydrogen ([H][H]) → CCC(C)(F)C(F)(F)F: -148.0
FC(F)(F)C1(F)CCC1 + chlorine (ClCl) → FC(F)(F)C1(F)CC(Cl)C1 + hydrogen chloride (Cl): -120.6
FC(F)(F)C1(F)CCC1 + chlorine (ClCl) → FC(F)(F)C1(F)CCC1Cl + hydrogen chloride (Cl): -113.2
FC(F)(F)C1(F)CCC1 + methane (C) → CC1(F)CCC1 + fluoroform (FC(F)F): 14.6
C=NC(=O)CC + chlorine (ClCl) → C=NC(=O)CCCl + hydrogen chloride (Cl): -120.8
C=NC(=O)CC + chlorine (ClCl) → C=NC(=O)C(C)Cl + hydrogen chloride (Cl): -120.1
C=NC(=O)CC + methane (C) → C=NC(C)=O + ethane (CC): 7.6
C=NC(=O)CC + methane (C) → C=NC=O + propane (CCC): 47.2
C=NC(=O)CC + hydrogen ([H][H]) → CCC(=O)NC: -156.1
COC(=O)CC=CS(C)(=O)=O + water (O) → COC(=O)CC(O)CS(C)(=O)=O: -70.0
COC(=O)CC=CS(C)(=O)=O + hydrogen chloride (Cl) → COC(=O)CC(Cl)CS(C)(=O)=O: -68.4
COC(=O)CC=CS(C)(=O)=O + water (O) → methanol (CO) + CS(=O)(=O)C=CCC(=O)O: 21.7
COC(=O)CC=CS(C)(=O)=O + hydrogen chloride (Cl) → COC(=O)CCC(Cl)S(C)(=O)=O: -64.0
COC(=O)CC=CS(C)(=O)=O + hydrogen bromide (Br) → COC(=O)CC(Br)CS(C)(=O)=O: -76.7
COC(=O)CC=CS(C)(=O)=O + methane (C) → C=CS(C)(=O)=O + CCC(=O)OC: 18.1
COC(=O)CC=CS(C)(=O)=O + hydrogen ([H][H]) → COC(=O)CCCS(C)(=O)=O: -139.1
COC(=O)CC=CS(C)(=O)=O + methane (C) → CC=CS(C)(=O)=O + methyl acetate (COC(C)=O): 1.7
C=CCC1=CC(=O)OC1=O + hydrogen bromide (Br) → CC(Br)CC1=CC(=O)OC1=O: -82.2
C=CCC1=CC(=O)OC1=O + hydrogen chloride (Cl) → O=C1C=C(CCCCl)C(=O)O1: -65.3
C=CCC1=CC(=O)OC1=O + hydrogen ([H][H]) → CCCC1=CC(=O)OC1=O: -128.8
C=CCC1=CC(=O)OC1=O + methane (C) → propene (C=CC) + CC1=CC(=O)OC1=O: 7.4
C=CCC1=CC(=O)OC1=O + hydrogen ([H][H]) → C=CCC1CC(=O)OC1=O: -108.7
C=CCC1=CC(=O)OC1=O + hydrogen bromide (Br) → C=CCC1C(=O)OC(=O)C1Br: -35.6
C=CCC1=CC(=O)OC1=O + water (O) → CC(O)CC1=CC(=O)OC1=O: -56.0
C=CCC1=CC(=O)OC1=O + 1,3-butadiene (C=CC=C) → O=C1C=C(CC2CC=CCC2)C(=O)O1: -170.0